**Calculated conformers (isolated molecules, atoms numbered as in the SMILES, hydrogens last, ±0.1 kcal/mol)**

CSCC(=O)O/N=C\B(O)O

conformer: shape | ΔE (kcal/mol)
1: C1-S2-C3-C4 59°; S2-C3-C4-O5 -129°; C3-C4-O6-N7 177°; C4-O6-N7-C8 164°; N7-C8-B9-O10 173° | 0.00
2: C1-S2-C3-C4 172°; S2-C3-C4-O5 139°; C3-C4-O6-N7 -177°; C4-O6-N7-C8 -176°; N7-C8-B9-O10 6° | 2.14
3: C1-S2-C3-C4 165°; S2-C3-C4-O5 100°; C3-C4-O6-N7 -6°; C4-O6-N7-C8 175°; N7-C8-B9-O10 2° | 6.38

C#C[C@H](C)C(=O)N[C@H](COCO)O[C@](S)(Cl)n1nnnc1F

1: C2-C3-C5-O6 171°; C3-C5-N7-C8 178°; C5-N7-C8-C9 -132°; N7-C8-C9-O10 -48°; C8-C9-O10-C11 -173° | 0.00
2: C2-C3-C5-O6 180°; C3-C5-N7-C8 179°; C5-N7-C8-C9 -130°; N7-C8-C9-O10 -40°; C8-C9-O10-C11 -76°; hydrogen bond O12-H···O13 2.03 Å | 1.38
3: C2-C3-C5-O6 -173°; C3-C5-N7-C8 -175°; C5-N7-C8-C9 -156°; N7-C8-C9-O10 -56°; C8-C9-O10-C11 -120° | 1.43
4: C2-C3-C5-O6 176°; C3-C5-N7-C8 179°; C5-N7-C8-C9 -138°; N7-C8-C9-O10 60°; C8-C9-O10-C11 -179° | 1.53
5: C2-C3-C5-O6 177°; C3-C5-N7-C8 -176°; C5-N7-C8-C9 -115°; N7-C8-C9-O10 175°; C8-C9-O10-C11 171° | 5.17

CCOC(=O)COO

1: C1-C2-O3-C4 -179°; C2-O3-C4-O5 0°; O3-C4-C6-O7 174°; C4-C6-O7-O8 67°; C6-O7-O8-H16 -83°; hydrogen bond O8-H···O5 2.11 Å | 0.00
2: C1-C2-O3-C4 82°; C2-O3-C4-O5 2°; O3-C4-C6-O7 -173°; C4-C6-O7-O8 -68°; C6-O7-O8-H16 82°; hydrogen bond O8-H···O5 2.11 Å | 0.07
3: C1-C2-O3-C4 84°; C2-O3-C4-O5 0°; O3-C4-C6-O7 173°; C4-C6-O7-O8 68°; C6-O7-O8-H16 -82°; hydrogen bond O8-H···O5 2.11 Å | 0.08
4: C1-C2-O3-C4 -179°; C2-O3-C4-O5 1°; O3-C4-C6-O7 2°; C4-C6-O7-O8 -71°; C6-O7-O8-H16 90° | 1.78
5: C1-C2-O3-C4 -83°; C2-O3-C4-O5 0°; O3-C4-C6-O7 1°; C4-C6-O7-O8 -71°; C6-O7-O8-H16 90° | 1.89

CC(C)[C@@H]1C=C[C@H](C=O)C=C1

1: C1-C2-C4-C5 -170°; C6-C7-C8-O9 117° | 0.00
2: C1-C2-C4-C5 -179°; C6-C7-C8-O9 120° | 0.51
3: C1-C2-C4-C5 66°; C6-C7-C8-O9 2° | 0.91
4: C1-C2-C4-C5 -56°; C6-C7-C8-O9 2° | 2.04

NCCC(=O)C(=O)CC1CC1

1: H12-N1-C2-C3 167°; N1-C2-C3-C4 65°; C2-C3-C4-O5 3°; C3-C4-C6-O7 -17°; C4-C6-C8-C9 -84° | 0.00
2: H12-N1-C2-C3 -75°; N1-C2-C3-C4 67°; C2-C3-C4-O5 2°; C3-C4-C6-O7 0°; C4-C6-C8-C9 -173° | 0.30
3: H12-N1-C2-C3 -63°; N1-C2-C3-C4 -52°; C2-C3-C4-O5 -84°; C3-C4-C6-O7 13°; C4-C6-C8-C9 -96° | 0.56
4: H12-N1-C2-C3 65°; N1-C2-C3-C4 49°; C2-C3-C4-O5 -123°; C3-C4-C6-O7 20°; C4-C6-C8-C9 71° | 0.62

NS(=O)(=O)C1CCCNCCC1

1: H13-N1-S2-O3 -128°; N1-S2-C5-C6 60° | 0.00
2: H13-N1-S2-O3 -123°; N1-S2-C5-C6 -62° | 0.10
3: H13-N1-S2-O3 6°; N1-S2-C5-C6 62° | 2.14
4: H13-N1-S2-O3 0°; N1-S2-C5-C6 -176° | 2.19
5: H13-N1-S2-O3 4°; N1-S2-C5-C6 61° | 3.16